**Calculated reaction energies (gas phase, 298.15 K, ±0.9 kcal/mol)**

reaction: reaction enthalpy (kcal/mol) | Gibbs energy of reaction (kcal/mol)
COC(=O)CNS(=O)(=O)c1cccc(Cl)c1 + chlorine (ClCl) = COC(=O)C(Cl)NS(=O)(=O)c1cccc(Cl)c1 + hydrogen chloride (Cl): -26.8 | -25.6
COC(=O)CNS(=O)(=O)c1cccc(Cl)c1 + nitric acid (O[N+](=O)[O-]) = COC(=O)CNS(=O)(=O)c1cc(Cl)ccc1[N+](=O)[O-] + water (O): -24.0 | -21.6
COC(=O)CNS(=O)(=O)c1cccc(Cl)c1 + nitric acid (O[N+](=O)[O-]) = COC(=O)CNS(=O)(=O)c1cccc(Cl)c1[N+](=O)[O-] + water (O): -20.4 | -18.4
COC(=O)CNS(=O)(=O)c1cccc(Cl)c1 + chlorine (ClCl) = O=C(CNS(=O)(=O)c1cccc(Cl)c1)OCCl + hydrogen chloride (Cl): -29.9 | -28.2
COC(=O)CNS(=O)(=O)c1cccc(Cl)c1 + water (O) = methanol (CO) + O=C(O)CNS(=O)(=O)c1cccc(Cl)c1: 5.5 | 4.4
COC(=O)CNS(=O)(=O)c1cccc(Cl)c1 + methane (C) = CNS(=O)(=O)c1cccc(Cl)c1 + methyl acetate (COC(C)=O): 2.0 | -1.4
COC(=O)CNS(=O)(=O)c1cccc(Cl)c1 + chlorine (ClCl) = COC(=O)CNS(=O)(=O)c1cccc(Cl)c1Cl + hydrogen chloride (Cl): -25.6 | -24.1
COC(=O)CNS(=O)(=O)c1cccc(Cl)c1 + chlorine (ClCl) = COC(=O)CNS(=O)(=O)c1ccc(Cl)c(Cl)c1 + hydrogen chloride (Cl): -29.3 | -27.8
COC(=O)CNS(=O)(=O)c1cccc(N(C)C)c1 + nitric acid (O[N+](=O)[O-]) = COC(=O)CNS(=O)(=O)c1ccc([N+](=O)[O-])c(N(C)C)c1 + water (O): -23.3 | -21.5
COC(=O)CNS(=O)(=O)c1cccc(N(C)C)c1 + chlorine (ClCl) = COC(=O)CNS(=O)(=O)c1cc(Cl)cc(N(C)C)c1 + hydrogen chloride (Cl): -28.0 | -27.6
COC(=O)CNS(=O)(=O)c1cccc(N(C)C)c1 + chlorine (ClCl) = COC(=O)CNS(=O)(=O)c1cccc(N(C)CCl)c1 + hydrogen chloride (Cl): -31.1 | -30.5
COC(=O)CNS(=O)(=O)c1cccc(N(C)C)c1 + methane (C) = CCNS(=O)(=O)c1cccc(N(C)C)c1 + methyl formate (COC=O): 9.3 | 6.0
COC(=O)CNS(=O)(=O)c1cccc(N(C)C)c1 + nitric acid (O[N+](=O)[O-]) = COC(=O)CNS(=O)(=O)c1cccc(N(C)C)c1[N+](=O)[O-] + water (O): -19.5 | -17.2
COC(=O)CNS(=O)(=O)c1cccc(N(C)C)c1 + methane (C) = CNS(=O)(=O)c1cccc(N(C)C)c1 + methyl acetate (COC(C)=O): 4.1 | 0.0
COC(=O)CNS(=O)(=O)c1cccc(N(C)C)c1 + water (O) = CN(C)c1cccc(S(=O)(=O)NCC(=O)O)c1 + methanol (CO): 6.0 | 4.3
COC(=O)CNS(=O)(=O)c1cccc(N(C)C)c1 + chlorine (ClCl) = COC(=O)CNS(=O)(=O)c1cc(N(C)C)ccc1Cl + hydrogen chloride (Cl): -25.3 | -25.0
COC(=O)CNS(=O)(=O)c1ccccc1 + chlorine (ClCl) = O=C(CNS(=O)(=O)c1ccccc1)OCCl + hydrogen chloride (Cl): -27.0 | -26.1
COC(=O)CNS(=O)(=O)c1ccccc1 + water (O) = methanol (CO) + O=C(O)CNS(=O)(=O)c1ccccc1: 5.7 | 4.2
COC(=O)CNS(=O)(=O)c1ccccc1 + methane (C) = CNS(=O)(=O)c1ccccc1 + methyl acetate (COC(C)=O): 3.7 | -0.1
COC(=O)CNS(=O)(=O)c1ccccc1 + chlorine (ClCl) = COC(=O)CNS(=O)(=O)c1ccccc1Cl + hydrogen chloride (Cl): -25.6 | -25.0
COC(=O)CNS(=O)(=O)c1ccccc1 + nitric acid (O[N+](=O)[O-]) = COC(=O)CNS(=O)(=O)c1ccccc1[N+](=O)[O-] + water (O): -22.6 | -21.1
COC(=O)CNS(=O)(=O)c1ccccc1 + nitric acid (O[N+](=O)[O-]) = COC(=O)CNS(=O)(=O)c1cccc([N+](=O)[O-])c1 + water (O): -29.0 | -27.2
COC(=O)CNS(=O)(=O)c1ccccc1 + chlorine (ClCl) = COC(=O)C(Cl)NS(=O)(=O)c1ccccc1 + hydrogen chloride (Cl): -25.4 | -24.8
COC(=O)CNS(=O)(=O)c1ccccc1 + methane (C) = CCNS(=O)(=O)c1ccccc1 + methyl formate (COC=O): 8.9 | 5.9
COC(=O)c1cccc(S(=O)(=O)NCBr)c1 + chlorine (ClCl) = COC(=O)c1cccc(S(=O)(=O)NCBr)c1Cl + hydrogen chloride (Cl): -17.5 | -16.9
COC(=O)c1cccc(S(=O)(=O)NCBr)c1 + chlorine (ClCl) = COC(=O)c1ccc(Cl)c(S(=O)(=O)NCBr)c1 + hydrogen chloride (Cl): -27.0 | -26.1
COC(=O)c1cccc(S(=O)(=O)NCBr)c1 + chlorine (ClCl) = O=C(OCCl)c1cccc(S(=O)(=O)NCBr)c1 + hydrogen chloride (Cl): -26.2 | -25.6
COC(=O)c1cccc(S(=O)(=O)NCBr)c1 + nitric acid (O[N+](=O)[O-]) = COC(=O)c1cc(S(=O)(=O)NCBr)ccc1[N+](=O)[O-] + water (O): -21.6 | -20.1
COC(=O)c1cccc(S(=O)(=O)NCBr)c1 + nitric acid (O[N+](=O)[O-]) = COC(=O)c1cc([N+](=O)[O-])cc(S(=O)(=O)NCBr)c1 + water (O): -27.4 | -25.7
COC(=O)c1cccc(S(=O)(=O)NCBr)c1 + water (O) = methanol (CO) + O=C(O)c1cccc(S(=O)(=O)NCBr)c1: 5.3 | 4.0
COC(=O)c1cccc(S(=O)(=O)NCBr)c1 + methane (C) = methyl formate (COC=O) + Cc1cccc(S(=O)(=O)NCBr)c1: 8.8 | 5.7
COC(=O)c1cccc(S(=O)(=O)NCBr)c1 + chlorine (ClCl) = COC(=O)c1cccc(S(=O)(=O)NC(Cl)Br)c1 + hydrogen chloride (Cl): -23.8 | -23.0